Reaction enthalpies from bond strengths (calculated, gas phase, 298.15 K, bond dissociation enthalpies in kcal/mol, ±0.6 kcal/mol)

CC(=O)NC1CCC(c2ccccc2)CC1 + hydrogen chloride (Cl) -> CC(=O)NC1(Cl)CCC(c2ccccc2)CC1 + hydrogen ([H][H]); broken C-H in CC(=O)NC1CCC(c2ccccc2)CC1 95.3, Cl-H in hydrogen chloride (Cl) 103.0; formed C-Cl in CC(=O)NC1(Cl)CCC(c2ccccc2)CC1 81.3, H-H in hydrogen ([H][H]) 104.1; ΔH 198.3 - 185.4 = 12.9 kcal/mol